## Reaction thermochemistry (calculated, isolated molecules, 298.15 K, from a machine-learned potential, ±3 kJ/mol)

{"reaction": "CC(=O)OC1(Cl)CNC1=O + hydrogen chloride (Cl) = CC(=O)OC1CNC1=O + chlorine (ClCl)", "reaction_enthalpy_kj_per_mol": 115.6, "gibbs_energy_of_reaction_kj_per_mol": 111.1, "log10_k": -19.5}
{"reaction": "CCC1C(=O)NC(=O)C1(Cl)P(C)C + hydrogen chloride (Cl) = CCC1C(=O)NC(=O)C1P(C)C + chlorine (ClCl)", "reaction_enthalpy_kj_per_mol": 104.4, "gibbs_energy_of_reaction_kj_per_mol": 99.1, "log10_k": -17.4}